A distorted molecule: calculated positions (Å) and forces (eV/Å, ±0.009); atoms in the order of the SMILES, hydrogens last

C#C[C@H]1C=C(OC(F)(F)F)C1:

Energy above the relaxed shape: 3.021 eV

| atom | x (Å) | y (Å) | z (Å) | Fx (eV/Å) | Fy (eV/Å) | Fz (eV/Å) |
| --- | --- | --- | --- | --- | --- | --- |
| C1 | -1.842 | -0.116 | 3.096 | 1.917 | 2.840 | -6.584 |
| C2 | -1.507 | 0.362 | 1.960 | -1.880 | -2.771 | 6.680 |
| C3 | -1.074 | 0.930 | 0.753 | 5.786 | -11.125 | -1.274 |
| C4 | 0.499 | 0.668 | 0.348 | -6.090 | -1.707 | -1.524 |
| C5 | 0.167 | -0.141 | -0.663 | -2.079 | 2.210 | -0.619 |
| O6 | 0.798 | -0.691 | -1.727 | -0.704 | -0.499 | 1.354 |
| C7 | 2.160 | -0.702 | -1.749 | -2.486 | 4.849 | 1.493 |
| F8 | 2.608 | 0.563 | -1.985 | 0.296 | 1.196 | 2.307 |
| F9 | 2.418 | -1.182 | -2.823 | 2.399 | -5.622 | -5.888 |
| F10 | 2.713 | -1.233 | -0.713 | 0.636 | -0.375 | 0.758 |
| C11 | -1.362 | 0.049 | -0.559 | 0.169 | -3.230 | 0.502 |
| H12 | -2.019 | -0.704 | 3.918 | -0.425 | -0.785 | 1.443 |
| H13 | -1.360 | 1.760 | 0.601 | -3.500 | 11.371 | -1.793 |
| H14 | 1.377 | 0.903 | 0.676 | 4.832 | 1.696 | 2.456 |
| H15 | -2.047 | 0.324 | -1.388 | 0.997 | 0.774 | 0.403 |
| H16 | -1.762 | -0.988 | -0.319 | 0.132 | 1.181 | 0.287 |